Electron affinities of radicals (computed, isolated molecules, 298.15 K, ±0.5 kcal/mol):

| radical | anion | electron affinity (kcal/mol) |
| --- | --- | --- |
| CC(C)CNS(=O)(=O)[CH]N | CC(C)CNS(=O)(=O)[CH-]N | 34.9 |
| C#CCC=NC[CH]C(=O)O | C#CCC=NC[CH-]C(=O)O | 48.9 |
| CC(C)CNS(=O)(=O)C[NH] | CC(C)CNS(=O)(=O)C[NH-] | 50.4 |
| CC(C)C[N]S(=O)(=O)CN | CC(C)C[N-]S(=O)(=O)CN | 70.2 |
| [C]#CCC=NCCC(=O)O | [C-]#CCC=NCCC(=O)O | 80.0 |
| C#CCC=NCCC([O])=O | C#CCC=NCCC(=O)[O-] | 82.5 |
| [O]C(=O)c1coc(Br)n1 | O=C([O-])c1coc(Br)n1 | 90.1 |